# Calculated effects of one substituent (gas phase, 298.15 K, from a machine-learned potential, ±0.5 kcal/mol)

## Bond dissociation enthalpy

substituent	molecule	product	bond dissociation enthalpy (kcal/mol)
fluoro	O=CCC(O)CF	O=[C]CC(O)CF + [H]	90.4
dimethylamino	CN(C)CC(O)CC=O	CN(C)CC(O)C[C]=O + [H]	89.4
H	CC(O)CC=O	CC(O)C[C]=O + [H]	89.9
methylsulfonyl	CS(=O)(=O)CC(O)CC=O	CS(=O)(=O)CC(O)C[C]=O + [H]	90.4
acetamido	CC(=O)NCC(O)CC=O	CC(=O)NCC(O)C[C]=O + [H]	90.0
ethynyl	C#CCC(O)CC=O	C#CCC(O)C[C]=O + [H]	90.3
benzyl	O=CCC(O)CCc1ccccc1	O=[C]CC(O)CCc1ccccc1 + [H]	90.0

## Deprotonation enthalpy

substituent	molecule	product	deprotonation enthalpy (kcal/mol)
cyano	CS(=O)(=O)c1cc(C#N)[nH]n1	CS(=O)(=O)c1cc(C#N)[n-]n1	316.1
H	CS(=O)(=O)c1cc[nH]n1	CS(=O)(=O)c1cc[n-]n1	333.8
ethyl	CCc1cc(S(C)(=O)=O)n[nH]1	CCc1cc(S(C)(=O)=O)n[n-]1	334.6
acetoxy	CC(=O)Oc1cc(S(C)(=O)=O)n[nH]1	CC(=O)Oc1cc(S(C)(=O)=O)n[n-]1	329.3
formyl	CS(=O)(=O)c1cc(C=O)[nH]n1	CS(=O)(=O)c1cc(C=O)[n-]n1	322.3
carbamoyl	CS(=O)(=O)c1cc(C(N)=O)[nH]n1	CS(=O)(=O)c1cc(C(N)=O)[n-]n1	323.7
vinyl	C=Cc1cc(S(C)(=O)=O)n[nH]1	C=Cc1cc(S(C)(=O)=O)n[n-]1	331.1
4-fluorophenyl	CS(=O)(=O)c1cc(-c2ccc(F)cc2)[nH]n1	CS(=O)(=O)c1cc(-c2ccc(F)cc2)[n-]n1	326.4
tert-butyl	CC(C)(C)c1cc(S(C)(=O)=O)n[nH]1	CC(C)(C)c1cc(S(C)(=O)=O)n[n-]1	333.5
nitro	CS(=O)(=O)c1cc([N+](=O)[O-])[nH]n1	CS(=O)(=O)c1cc([N+](=O)[O-])[n-]n1	315.1
benzyl	CS(=O)(=O)c1cc(Cc2ccccc2)[nH]n1	CS(=O)(=O)c1cc(Cc2ccccc2)[n-]n1	332.5

substituent	molecule	product	deprotonation enthalpy (kcal/mol)
carboxy	CC(=O)Nc1cccc(CCC(=O)O)c1	CC(=O)Nc1cccc(C[CH-]C(=O)O)c1	361.0
formyl	CC(=O)Nc1cccc(CCC=O)c1	CC(=O)Nc1cccc(C[CH-]C=O)c1	353.3
carbamoyl	CC(=O)Nc1cccc(CCC(N)=O)c1	CC(=O)Nc1cccc(C[CH-]C(N)=O)c1	366.4
nitro	CC(=O)Nc1cccc(CC[N+](=O)[O-])c1	CC(=O)Nc1cccc(C[CH-][N+](=O)[O-])c1	347.5
methoxycarbonyl	COC(=O)CCc1cccc(NC(C)=O)c1	COC(=O)[CH-]Cc1cccc(NC(C)=O)c1	362.5
acetyl	CC(=O)CCc1cccc(NC(C)=O)c1	CC(=O)[CH-]Cc1cccc(NC(C)=O)c1	355.7
methylsulfonyl	CC(=O)Nc1cccc(CCS(C)(=O)=O)c1	CC(=O)Nc1cccc(C[CH-]S(C)(=O)=O)c1	362.8
cyano	CC(=O)Nc1cccc(CCC#N)c1	CC(=O)Nc1cccc(C[CH-]C#N)c1	365.1